Isomers of C11H17OP, calculated (gas phase, 298.15 K, from a machine-learned potential, ±0.01 eV):

| isomer | enthalpy above the lowest of these (eV) |
| --- | --- |
| C#C[C@@]1(C=O)CCC[C@@H]1[P@](C)CC | 0.022 |
| C#C[C@@]1(C=O)CCC[C@H]1[P@](C)CC | 0.012 |
| C#C[C@@]1(C=O)CCC[C@@H]1[P@@](C)CC | 0.023 |
| C#C[C@@]1(C=O)CCC[C@H]1[P@@](C)CC | 0.000 |